## Electron affinities of radicals, computed (gas phase, 298.15 K, machine-learned potential, ±0.7 kcal/mol)

radical: anion | electron affinity (kcal/mol)
NS(=O)(=O)c1ncnnc1NC(=O)[N]c1cnsn1: NS(=O)(=O)c1ncnnc1NC(=O)[N-]c1cnsn1 | 94.5
NS(=O)(=O)c1ncnnc1[N]C(=O)Nc1cnsn1: NS(=O)(=O)c1ncnnc1[N-]C(=O)Nc1cnsn1 | 97.2
[NH]S(=O)(=O)c1ncnnc1NC(=O)Nc1cnsn1: [NH-]S(=O)(=O)c1ncnnc1NC(=O)Nc1cnsn1 | 107.0